Calculated heats of reaction (isolated molecules, 298.15 K, from a machine-learned potential, ±0.03 eV):

| reaction | type | heat of reaction (eV) |
| --- | --- | --- |
| O=C(O)CC(=O)C[N+](=O)[O-] + methylamine, CN = CN=C(CC(=O)O)C[N+](=O)[O-] + water, O | imine formation with methylamine | -0.129 |
| O=C(O)CC(=O)C[N+](=O)[O-] + hydrogen cyanide, C#N = N#CC(O)(CC(=O)O)C[N+](=O)[O-] | addition of hydrogen cyanide to the carbonyl group | -0.532 |
| O=C(O)CC(=O)Cc1ccccc1 + chlorine, ClCl = O=C(O)CC(=O)Cc1ccc(Cl)cc1 + hydrogen chloride, Cl | chlorination of the aromatic ring | -1.267 |
| O=C(O)CC(=O)Cc1ccccc1 + methane, C = (2-oxopropyl)benzene, CC(=O)Cc1ccccc1 + acetic acid, CC(=O)O | exchange of groups with methane | 0.028 |
| O=C(O)CCC(=O)CBr = CCC(=O)CBr + carbon dioxide, O=C=O | loss of carbon dioxide | -0.217 |
| O=C(O)CCC(=O)CBr + methane, C = CC(=O)CBr + propionic acid, CCC(=O)O | exchange of groups with methane | 0.184 |
| O=C(O)CCC(=O)CCO + water, O = O=C(O)CCC(O)(O)CCO | hydration of the carbonyl group | -0.282 |
| O=C(O)CCC(=O)CCO + chlorine, ClCl = O=C(O)CC(Cl)C(=O)CCO + hydrogen chloride, Cl | chlorination of a saturated carbon | -1.108 |